## Effects of one substituent, calculated (isolated molecules, 298.15 K, machine-learned potential, ±0.8 kcal/mol)

### Bond dissociation enthalpy

substituent: molecule; product; bond dissociation enthalpy (kcal/mol)
H: CC(=O)CC(C)CO; CC(=O)CC(C)[CH]O + [H]; 93.2
acetyl: CC(=O)CC(CO)CC(C)=O; CC(=O)CC([CH]O)CC(C)=O + [H]; 93.4
ethyl: CCCC(CO)CC(C)=O; CCCC([CH]O)CC(C)=O + [H]; 93.7
formyl: CC(=O)CC(CO)CC=O; CC(=O)CC([CH]O)CC=O + [H]; 94.1
aminomethyl: CC(=O)CC(CO)CCN; CC(=O)CC([CH]O)CCN + [H]; 94.2
hydroxy: CC(=O)CC(CO)CO; CC(=O)CC([CH]O)CO + [H]; 94.7

### Hydrolysis of the C(=O)-O bond with O

substituent: molecule; product; reaction enthalpy (kcal/mol)
nitro: CC(C)(C)c1cccc(C(=O)OC[N+](=O)[O-])c1; CC(C)(C)c1cccc(C(=O)O)c1 + O=[N+]([O-])CO; 0.1
methoxy: COCOC(=O)c1cccc(C(C)(C)C)c1; CC(C)(C)c1cccc(C(=O)O)c1 + COCO; 1.0
cyano: CC(C)(C)c1cccc(C(=O)OCC#N)c1; CC(C)(C)c1cccc(C(=O)O)c1 + N#CCO; 2.6
hydroxy: CC(C)(C)c1cccc(C(=O)OCO)c1; CC(C)(C)c1cccc(C(=O)O)c1 + OCO; 3.6
cyclopropyl: CC(C)(C)c1cccc(C(=O)OCC2CC2)c1; CC(C)(C)c1cccc(C(=O)O)c1 + OCC1CC1; 4.2
dimethylamino: CN(C)COC(=O)c1cccc(C(C)(C)C)c1; CC(C)(C)c1cccc(C(=O)O)c1 + CN(C)CO; 4.6
ethyl: CCCOC(=O)c1cccc(C(C)(C)C)c1; CC(C)(C)c1cccc(C(=O)O)c1 + CCCO; 5.0
tert-butyl: CC(C)(C)COC(=O)c1cccc(C(C)(C)C)c1; CC(C)(C)CO + CC(C)(C)c1cccc(C(=O)O)c1; 5.2

substituent: molecule; product; reaction enthalpy (kcal/mol)
dimethylamino: CCCOC(=O)c1cccc(N(C)C)c1; CCCO + CN(C)c1cccc(C(=O)O)c1; 4.9
aminomethyl: CCCOC(=O)c1cccc(CN)c1; CCCO + NCc1cccc(C(=O)O)c1; 5.0
hydroxymethyl: CCCOC(=O)c1cccc(CO)c1; CCCO + O=C(O)c1cccc(CO)c1; 5.1
methylthio: CCCOC(=O)c1cccc(SC)c1; CCCO + CSc1cccc(C(=O)O)c1; 5.1
ethynyl: C#Cc1cccc(C(=O)OCCC)c1; C#Cc1cccc(C(=O)O)c1 + CCCO; 5.2
chloro: CCCOC(=O)c1cccc(Cl)c1; CCCO + O=C(O)c1cccc(Cl)c1; 5.3
cyano: CCCOC(=O)c1cccc(C#N)c1; CCCO + N#Cc1cccc(C(=O)O)c1; 5.6
methylsulfonyl: CCCOC(=O)c1cccc(S(C)(=O)=O)c1; CCCO + CS(=O)(=O)c1cccc(C(=O)O)c1; 5.6